Isomers (computed, isolated molecules, 298.15 K):

**C8H12O4 (±0.9 kJ/mol)**

isomer: ΔH relative to the lowest isomer listed (kJ/mol)
COC(=O)[C@@H]1CC[C@@H](CO)C1=O: 0
COC(=O)[C@@H]1CC[C@H](CO)C1=O: 1

**C15H25NS (±1.1 kJ/mol)**

C1CC(C[C@@]23CCC[C@@H]2[C@@H]2SCC[C@H]2NC3)C1: 4
C1CC(C[C@@]23CCC[C@@H]2[C@H]2SCC[C@H]2NC3)C1: 0
C1CC(C[C@@]23CCC[C@@H]2[C@@H]2SCC[C@@H]2NC3)C1: 5
C1CC(C[C@@]23CCC[C@@H]2[C@H]2SCC[C@@H]2NC3)C1: 2

**C10H15N (±0.9 kJ/mol)**

C#C[C@@H](C=C)N/C=C\C(C)C: 0
C#C[C@@H](C=C)N/C=C/C(C)C: 0

**C8H11NO2 (±2 kJ/mol)**

C=C/C=C(\N)C(=O)CC(C)=O: 43
C=CCc1cc(COC)on1: 218
C#CN1CC[C@@H](OC)CC1=O: 177
NC[C@H]1C=C[C@@H](C(=O)O)C=C1: 0
CC/C=C/C=C/C=C/[N+](=O)[O-]: 345
C=CCN[C@@H](C#CC)C(=O)O: 166
CC(C)C(=O)/C=C\[C@@H](O)C#N: 70
C=C(CO)CO/C=C\CC#N: 152

**C12H14O3S (±3 kJ/mol)**

COC(=O)COC(=S)CCc1ccccc1: 61
CC(=O)CCC(=S)OCOc1ccccc1: 95
CC(=O)CCOC(=S)COc1ccccc1: 115
C[S@@](=O)[C@H]1CC[C@H](Oc2ccccc2)C1=O: 146
COc1ccc(COC(=S)CC(C)=O)cc1: 120
O=C(O)CCC(=S)OCCc1ccccc1: 0

**C3H5ClN2O2S (±1.7 kJ/mol)**

N#CCNS(=O)(=O)CCl: 19
N#CCS(=O)(=O)NCCl: 0